# Conformers, computed (isolated molecules, atoms numbered as in the SMILES, hydrogens last, ±0.004 eV)

## COC(=O)NS(=O)(=O)[C@@]12CCC[C@H]1OC[C@@H](S(C)(=O)=O)CS2

conformer  shape                                                                                         energy above the lowest (eV)
1          C1-O2-C3-O4 1°; O2-C3-N5-S6 -162°; C3-N5-S6-O7 152°; N5-S6-C9-C10 60°; C15-C16-S17-C18 70°    0.000
2          C1-O2-C3-O4 0°; O2-C3-N5-S6 -160°; C3-N5-S6-O7 151°; N5-S6-C9-C10 61°; C15-C16-S17-C18 -164°  0.043
3          C1-O2-C3-O4 3°; O2-C3-N5-S6 16°; C3-N5-S6-O7 148°; N5-S6-C9-C10 60°; C15-C16-S17-C18 71°      0.047
4          C1-O2-C3-O4 4°; O2-C3-N5-S6 20°; C3-N5-S6-O7 146°; N5-S6-C9-C10 61°; C15-C16-S17-C18 -60°     0.095

## O=C(NCCC1(CCO)CCCC1)c1c[nH]nc1NO

conformer  shape                                                                                                                                                      energy above the lowest (eV)
1          O1-C2-N3-C4 0°; C2-N3-C4-C5 73°; N3-C4-C5-C6 -177°; C4-C5-C6-C7 60°; C5-C6-C7-C8 50°; hydrogen bond N3-H···O20 2.00 Å; hydrogen bond O9-H···O1 1.87 Å      0.000
2          O1-C2-N3-C4 13°; C2-N3-C4-C5 126°; N3-C4-C5-C6 -76°; C4-C5-C6-C7 153°; C5-C6-C7-C8 -64°; hydrogen bond N3-H···O20 1.91 Å; hydrogen bond O20-H···O9 1.98 Å  0.093
3          O1-C2-N3-C4 -6°; C2-N3-C4-C5 -82°; N3-C4-C5-C6 -178°; C4-C5-C6-C7 62°; C5-C6-C7-C8 54°; hydrogen bond N19-H···O1 2.09 Å                                    0.153
4          O1-C2-N3-C4 -10°; C2-N3-C4-C5 167°; N3-C4-C5-C6 -68°; C4-C5-C6-C7 -52°; C5-C6-C7-C8 -50°                                                                   0.164
5          O1-C2-N3-C4 7°; C2-N3-C4-C5 82°; N3-C4-C5-C6 -173°; C4-C5-C6-C7 176°; C5-C6-C7-C8 174°; hydrogen bond O20-H···O1 1.85 Å                                    0.183

## N#CC[C@@H]1C(=O)NC(=O)[C@@H]1Cc1ccccc1

conformer  shape                                                         energy above the lowest (eV)
1          C2-C3-C4-C5 -177°; C8-C10-C11-C12 -65°; C10-C11-C12-C13 65°   0.000
2          C2-C3-C4-C5 60°; C8-C10-C11-C12 178°; C10-C11-C12-C13 133°    0.005
3          C2-C3-C4-C5 -163°; C8-C10-C11-C12 168°; C10-C11-C12-C13 125°  0.047
4          C2-C3-C4-C5 -176°; C8-C10-C11-C12 69°; C10-C11-C12-C13 -99°   0.059

## CN(C)c1ccc2cccc(C(N)=O)c2c1

conformer  shape                                                         energy above the lowest (eV)
1          C1-N2-C4-C5 175°; C10-C11-C12-N13 39°; C11-C12-N13-H28 174°   0.000
2          C1-N2-C4-C5 -171°; C10-C11-C12-N13 38°; C11-C12-N13-H28 174°  0.004
3          C1-N2-C4-C5 176°; C10-C11-C12-N13 -138°; C11-C12-N13-H28 16°  0.048
4          C1-N2-C4-C5 169°; C10-C11-C12-N13 139°; C11-C12-N13-H28 -16°  0.051

## CN(c1ncccc1NCC(=O)O)[C@@]12NCS[C@@H]1CCCS2

conformer  shape                                                                                                                                                            energy above the lowest (eV)
1          C1-N2-C3-N4 110°; C7-C8-N9-C10 137°; C8-N9-C10-C11 -139°; N9-C10-C11-O12 8°; C10-C11-O13-H32 -179°; hydrogen bond N9-H···O12 2.16 Å                              0.000
2          C1-N2-C3-N4 29°; C7-C8-N9-C10 -8°; C8-N9-C10-C11 76°; N9-C10-C11-O12 -156°; C10-C11-O13-H32 178°; N2 on C14 equatorial; N15 on C14 axial; S17 on C18 equatorial  0.004
3          C1-N2-C3-N4 -102°; C7-C8-N9-C10 -20°; C8-N9-C10-C11 -63°; N9-C10-C11-O12 -13°; C10-C11-O13-H32 177°; hydrogen bond N15-H···N4 2.24 Å                             0.053
4          C1-N2-C3-N4 49°; C7-C8-N9-C10 -19°; C8-N9-C10-C11 -158°; N9-C10-C11-O12 11°; C10-C11-O13-H32 -178°                                                               0.079
5          C1-N2-C3-N4 -92°; C7-C8-N9-C10 -20°; C8-N9-C10-C11 -159°; N9-C10-C11-O12 11°; C10-C11-O13-H32 -178°                                                              0.091

## CN(c1ncccc1NCC(=O)O)[C@@]12NCS[C@H]1CCCS2

conformer  shape                                                                                                                                                                                             energy above the lowest (eV)
1          C1-N2-C3-N4 92°; C7-C8-N9-C10 26°; C8-N9-C10-C11 153°; N9-C10-C11-O12 -11°; C10-C11-O13-H32 178°; N2 on C14 axial; N15 on C14 equatorial; S17 on C18 equatorial; hydrogen bond N15-H···N4 2.16 Å  0.000
2          C1-N2-C3-N4 94°; C7-C8-N9-C10 18°; C8-N9-C10-C11 65°; N9-C10-C11-O12 19°; C10-C11-O13-H32 -177°; N2 on C14 axial; N15 on C14 equatorial; S17 on C18 equatorial; hydrogen bond N15-H···N4 2.15 Å   0.053
3          C1-N2-C3-N4 -62°; C7-C8-N9-C10 21°; C8-N9-C10-C11 162°; N9-C10-C11-O12 -8°; C10-C11-O13-H32 178°; N2 on C14 axial; N15 on C14 equatorial; S17 on C18 equatorial                                   0.146
4          C1-N2-C3-N4 -66°; C7-C8-N9-C10 -33°; C8-N9-C10-C11 91°; N9-C10-C11-O12 -165°; C10-C11-O13-H32 -3°; N2 on C14 axial; N15 on C14 equatorial; S17 on C18 equatorial                                  0.233